**Bond dissociation enthalpies, computed (isolated molecules, 298.15 K, from a machine-learned potential, ±0.019 eV)**

OCCC#CCC1CC1:

bond: radicals formed | bond dissociation enthalpy (eV)
C-C: [CH2]O + [CH2]C#CCC1CC1 | 3.327
C-H: OCCC#C[CH]C1CC1 + hydrogen atom, [H] | 3.745
C-C: [CH2]C#CCCO + [CH]1CC1 | 3.807
C-H: OC[CH]C#CCC1CC1 + hydrogen atom, [H] | 3.945
C-H: O[CH]CC#CCC1CC1 + hydrogen atom, [H] | 4.153
C-O: hydroxyl radical, [OH] + [CH2]CC#CCC1CC1 | 4.187
O-H: [O]CCC#CCC1CC1 + hydrogen atom, [H] | 4.605
C-H: OCCC#CC[C]1CC1 + hydrogen atom, [H] | 4.644
C-H: OCCC#CCC1[CH]C1 + hydrogen atom, [H] | 4.715
C-C: [C]#CCCO + [CH2]C1CC1 | 5.283
C-C: [CH2]CO + [C]#CCC1CC1 | 5.469

SCC#CCC1CC1:

C-S: sulfanyl radical, [SH] + [CH2]C#CCC1CC1 | 2.674
C-H: S[CH]C#CCC1CC1 + hydrogen atom, [H] | 3.647
C-H: SCC#C[CH]C1CC1 + hydrogen atom, [H] | 3.732
C-C: [CH2]C#CCS + [CH]1CC1 | 3.785
S-H: [S]CC#CCC1CC1 + hydrogen atom, [H] | 3.796
C-H: SCC#CC[C]1CC1 + hydrogen atom, [H] | 4.638
C-H: SCC#CCC1[CH]C1 + hydrogen atom, [H] | 4.721
C-C: [CH2]S + [C]#CCC1CC1 | 5.057
C-C: [C]#CCS + [CH2]C1CC1 | 5.306

SCC#CCCl:

C-S: sulfanyl radical, [SH] + [CH2]C#CCCl | 2.660
C-Cl: [CH2]C#CCS + chlorine atom, [Cl] | 3.017
C-H: S[CH]C#CCCl + hydrogen atom, [H] | 3.599
C-H: SCC#C[CH]Cl + hydrogen atom, [H] | 3.757
S-H: [S]CC#CCCl + hydrogen atom, [H] | 3.800
C-C: [CH2]S + [C]#CCCl | 5.092
C-C: [C]#CCS + [CH2]Cl | 5.214

acetonitrile, CC#N:

C-H: [CH2]C#N + hydrogen atom, [H] | 4.178
C-C: methyl radical, [CH3] + [C]#N | 5.304